Geometry (computed, gas phase, Å, at the energy minimum)

17
C5H8ClNO2
H 1.137 1.344 -1.303
H -0.938 1.725 1.533
C -2.128 -0.677 0.995
C -1.415 -0.355 -0.090
Cl -3.412 -1.830 0.890
C 0.607 0.410 -1.115
C -0.058 1.266 1.085
C 1.636 -0.628 -0.704
O 1.650 -1.226 0.336
H 3.182 -1.457 -1.349
O 2.560 -0.793 -1.672
H -1.984 -0.261 1.977
H 0.178 0.095 -2.067
H 0.663 2.052 0.867
H 0.383 0.564 1.798
H -1.622 -0.854 -1.028
N -0.439 0.624 -0.155
SMILES: CN(/C=C/Cl)CC(=O)O

17
C5H6F2N2O2
C 0.800 -0.686 0.569
C 0.550 0.679 -0.106
F -1.434 -1.432 0.894
C -0.097 0.567 -1.519
N -1.264 -0.078 -1.615
H 1.793 1.598 -1.201
N -1.041 2.136 1.414
O 1.785 1.305 -0.273
O 0.494 1.077 -2.452
H 0.970 -1.449 -0.190
C -0.246 -1.181 1.535
H -1.700 -0.132 -2.518
H -0.463 -0.495 2.351
C -0.333 1.522 0.737
H 1.720 -0.567 1.139
F 0.165 -2.359 2.055
H -1.702 -0.506 -0.820
SMILES: N#C[C@@](O)(CC(F)F)C(N)=O

22
C9H8F3NO
H -1.428 3.352 -0.215
C 0.638 -0.772 0.891
H -1.230 3.138 -1.948
F -0.493 0.985 1.994
C 0.866 -2.110 1.175
H 1.003 -2.433 2.196
C -1.741 2.748 -1.068
O -2.164 0.445 -0.619
C 0.911 -3.016 0.127
H 0.495 1.186 -1.860
C 0.737 -2.534 -1.162
C 0.461 -0.375 -0.440
C -1.352 1.316 -0.820
H 0.647 1.772 -0.210
F 0.678 -0.352 3.205
H 1.082 -4.067 0.302
N 0.519 -1.249 -1.447
C 0.147 1.035 -0.837
C 0.614 0.232 2.007
H -2.816 2.823 -1.192
F 1.654 1.080 1.931
H 0.773 -3.204 -2.010
SMILES: CC(=O)Cc1ncccc1C(F)(F)F

18
C8H9N
C -0.413 0.341 1.217
H -0.530 -1.763 3.042
H 1.413 -2.466 0.250
C -0.065 1.173 -3.555
H -1.411 0.181 1.634
H -1.781 2.111 -2.835
H 0.963 -0.880 3.306
H -0.288 2.995 -2.569
C -0.736 2.002 -2.546
C 0.347 -0.964 1.254
C 0.458 -1.565 2.623
N 0.460 0.527 -4.356
H 1.015 -2.499 2.598
C 0.876 -1.531 0.171
H 0.787 -1.081 -0.807
C -0.540 0.942 -0.107
H 0.078 1.053 1.886
C -0.632 1.425 -1.206
SMILES: C=C(C)CC#CCC#N